## Tautomers, calculated (isolated molecules, 298.15 K, ±0.9 kcal/mol)

tautomer A: tautomer B | ΔH (A to B) (kcal/mol) | ΔG (A to B) (kcal/mol) | B at equilibrium (%)
Cc1cc(C(O)C2C(=S)C=CC=C2OCS(N)(=O)=O)n[nH]1: Cc1cc(C(O)c2c(S)cccc2OCS(N)(=O)=O)n[nH]1 | -22.1 | -21.6 | >99
Cc1cc(C(O)c2c(S)cccc2OCS(N)(=O)=O)[nH]n1: Cc1cc(C(O)c2c(S)cccc2OCS(N)(=O)=O)n[nH]1 | -1.4 | -1.1 | 86
Cc1cc(C(O)C2C(=S)C=CC=C2OCS(N)(=O)=O)[nH]n1: Cc1cc(C(O)c2c(S)cccc2OCS(N)(=O)=O)n[nH]1 | -24.4 | -23.8 | >99
Cc1cc2c(c(CN=O)c1)CCCC2: Cc1cc(C=NO)c2c(c1)CCCC2 | -16.5 | -16.5 | >99
CC1=CC(=CN=C2C=NC(COC=O)=C2C=NO)NN1: Cc1cc(C=Nc2c[nH]c(COC=O)c2C=NO)n[nH]1 | -41.3 | -41.5 | >99
Cc1cc(C=Nc2c[nH]c(COC=O)c2CN=O)[nH]n1: Cc1cc(C=Nc2c[nH]c(COC=O)c2C=NO)n[nH]1 | -16.6 | -16.3 | >99
Cc1cc(C=NC2=CN=C(COC=O)C2=CNO)[nH]n1: Cc1cc(C=Nc2c[nH]c(COC=O)c2C=NO)n[nH]1 | -21.7 | -21.7 | >99
CC1=CC(C=Nc2c[nH]c(COC=O)c2CN=O)N=N1: Cc1cc(C=Nc2c[nH]c(COC=O)c2C=NO)n[nH]1 | -48.5 | -48.3 | >99